Calculated isomers (isolated molecules, 298.15 K)

**C8H12BrNO (±0.9 kJ/mol)**

isomer: enthalpy above the lowest of these (kJ/mol)
- CC(=O)N[C@H]1CCC=C[C@H]1Br: 0.0
- CC(=O)N[C@H]1CCC=C[C@@H]1Br: 7.8

**C6H12N2O (±0.8 kJ/mol)**

- CN(C)/N=C/C=C/CO: 0.0
- CN(C)/N=C/C=C\CO: 5.3
- CN(C)/N=C\C=C\CO: 18.9
- CN(C)/N=C\C=C/CO: 24.3

**C11H12O5 (±3 kJ/mol)**

- COC(=O)c1cccc(C(=O)OCCO)c1: 0.0
- CC(=O)OCOc1cccc(OC(C)=O)c1: 15.5
- COCOC(=O)c1cccc(OC(C)=O)c1: 31.8
- COC(=O)c1cccc(OC(C)=O)c1OC: 59.3